Isomers (computed, isolated molecules, 298.15 K):

C8H10OS (±0.2 kcal/mol):

isomer: ΔH relative to the lowest isomer listed (kcal/mol)
- COC/C=C/c1cccs1: 0.0
- COC/C=C\c1cccs1: 2.2

C7H10N2O3 (±0.5 kcal/mol):

- C=C[C@H](O/C=C/C(N)=O)C(N)=O: 0.0
- COC(=O)C/N=C(\CC#N)OC: 10.5
- C#CCNC(=O)NCC(=O)OC: 17.6
- COC(=O)c1cc(N(C)C)on1: 31.0

C13H14ClN (±0.7 kcal/mol):

- N#Cc1ccc([C@H]2CC[C@@H](CCl)C2)cc1: 0.0
- Nc1ccc([C@@H]2C=C[C@H](CCl)C=C2)cc1: 15.5
- C=CC(C=C)N/C=C/c1ccc(Cl)cc1: 42.8
- C=CCCC[C@H](Cl)c1ccc(C#N)cc1: 15.9
- N#Cc1ccc([C@H](Cl)CCC2CC2)cc1: 21.9
- C=C(C)CC[C@H](Cl)c1ccc(C#N)cc1: 12.2
- C=CC[C@H](Cl)CCc1ccc(C#N)cc1: 13.5
- N#C[C@H](Cc1ccc(Cl)cc1)C1CCC1: 20.2

C15H17N3 (±0.8 kcal/mol):

- C(=N\C1CCCCC1)/c1ccc2ncncc2c1: 1.9
- c1ccc(C[C@H]2CCCc3ncncc3N2)cc1: 0.0
- C(=C\[C@H]1CCCNC1)/c1ccc2ncncc2c1: 12.7

C2H3N5O2S2 (±0.2 kcal/mol):

- O/N=C(\NO)Sc1nnns1: 0.0
- O/N=C(/NO)Sc1nnns1: 1.6

C14H18O2 (±0.7 kcal/mol):

- CC(=O)Oc1cc(C(C)C)cc(C2CC2)c1: 18.2
- COC(=O)c1cccc(/C=C/CC(C)C)c1: 9.8
- CC(C)(C)/C=C/c1cccc(CC(=O)O)c1: 0.0
- CC(C)(C)c1cccc(/C=C/CC(=O)O)c1: 0.9
- C=Cc1cc(C(=O)OC)cc(C(C)(C)C)c1: 9.3